## Reaction enthalpies from bond strengths (calculated, isolated molecules, 298.15 K, bond dissociation enthalpies in kJ/mol, machine-learned potential, ±1.9 kJ/mol)

CC#CC(C)C=O + [H][H] → CCC=O + C#CC
Broken: C-C in CC#CC(C)C=O 471.0, H-H in [H][H] 435.4
Formed: C-H in CCC=O 377.3, C-H in C#CC 558.1
ΔH = 906.4 - 935.4 = -29.0 kJ/mol

CC#CC(C=O)CS + Br → SCBr + CC#CCC=O
Broken: C-C in CC#CC(C=O)CS 272.7, Br-H in Br 364.7
Formed: C-Br in SCBr 260.7, C-H in CC#CCC=O 342.2
ΔH = 637.4 - 602.9 = 34.5 kJ/mol